**Calculated reaction enthalpies from bond strengths (gas phase, 298.15 K, bond dissociation enthalpies in kcal/mol, ±0.6 kcal/mol)**

CN(C)c1ccc2c(C3CC3)c[nH]c2c1 + chlorine, ClCl → hydrogen chloride, Cl + CN(CCl)c1ccc2c(C3CC3)c[nH]c2c1; broken H-C in CN(C)c1ccc2c(C3CC3)c[nH]c2c1 89.9, Cl-Cl in chlorine, ClCl 57.8; formed H-Cl in hydrogen chloride, Cl 103.0, C-Cl in CN(CCl)c1ccc2c(C3CC3)c[nH]c2c1 78.1; ΔH 147.7 - 181.1 = -33.4 kcal/mol